Proton affinities of NC(Cl)C(=O)OCCl (calculated, gas phase, 298.15 K, ±0.02 eV):

| ion formed | atom | proton affinity (eV) |
| --- | --- | --- |
| [NH3+]C(Cl)C(=O)OCCl | N | 8.791 |
| NC(Cl)C(=[OH+])OCCl | O | 8.383 |